Geometry and vibrations, computed (isolated molecules, Å, at the energy minimum):

CN[C@@H]1CC[C@H](OCc2cccc3nnccc23)[C@H](OC)C1, C17H23N3O2:

Harmonic vibrations (cm^-1): 24, 29, 53, 65, 86, 92, 101, 126, 141, 166, 176, 187, 209, 230, 248, 269, 273, 302, 314, 366, 383, 409, 431, 443, 447, 475, 478, 512, 522, 529, 574, 594, 624, 672, 708, 745, 758, 777, 810, 829, 845, 874, 879, 899, 930, 934, 944, 956, 972, 999, 1000, 1010, 1016, 1040, 1045, 1063, 1088, 1090, 1095, 1117, 1117, 1138, 1141, 1150, 1168, 1172, 1186, 1188, 1188, 1205, 1210, 1232, 1250, 1258, 1281, 1283, 1299, 1308, 1326, 1335, 1337, 1366, 1372, 1379, 1393, 1399, 1414, 1429, 1437, 1444, 1459, 1480, 1483, 1484, 1487, 1497, 1501, 1502, 1504, 1516, 1523, 1530, 1531, 1589, 1638, 1665, 2966, 2990, 2994, 2999, 3001, 3013, 3032, 3040, 3043, 3052, 3059, 3074, 3092, 3100, 3103, 3121, 3136, 3176, 3189, 3197, 3207, 3214, 3511
Zero-point energy: 1011 kJ/mol
Entropy at 298.15 K (vibrations below 60 cm^-1 counted as 60): 609.3 J/(mol K)
Rotational constants (GHz): 0.405, 0.180, 0.166

45
CN[C@@H]1CC[C@H](OCc2cccc3nnccc23)[C@H](OC)C1
C 0.8447 0.1512 4.6783
N -0.0926 0.8277 3.7958
C 0.5061 1.3934 2.5951
C -0.5478 2.1966 1.8450
C 0.0218 2.8316 0.5817
C 0.6311 1.7847 -0.3392
O -0.4041 0.8964 -0.7451
C -0.3130 0.4873 -2.1009
C -1.3617 -0.5530 -2.3466
C -2.4763 -0.2755 -3.0934
C -3.4794 -1.2511 -3.3223
C -3.3586 -2.5037 -2.7908
C -2.2183 -2.8258 -2.0118
N -2.1525 -4.0943 -1.5132
N -1.1289 -4.4565 -0.7965
C -0.1307 -3.5672 -0.5531
C -0.1205 -2.2753 -1.0124
C -1.2159 -1.8568 -1.7868
C 1.7179 1.0178 0.4145
O 2.3123 -0.0004 -0.3789
C 3.2902 0.4866 -1.2724
C 1.1443 0.3623 1.6569
H 1.5981 0.8670 5.0072
H 1.3629 -0.7036 4.2301
H 0.3137 -0.2001 5.5605
H -0.8313 0.1896 3.5251
H 1.2897 2.0821 2.9350
H -1.3689 1.5293 1.5702
H -0.9541 2.9590 2.5087
H -0.7552 3.3686 0.0381
H 0.7966 3.5568 0.8466
H 1.0556 2.2739 -1.2226
H 0.6817 0.0817 -2.3062
H -0.4793 1.3440 -2.7628
H -2.5944 0.7129 -3.5183
H -4.3425 -0.9928 -3.9190
H -4.1027 -3.2721 -2.9418
H 0.6769 -3.9614 0.0461
H 0.6999 -1.6091 -0.7808
H 2.4958 1.7378 0.7082
H 3.7042 -0.3722 -1.7933
H 4.0906 0.9995 -0.7321
H 2.8691 1.1760 -2.0097
H 1.9435 -0.1843 2.1568
H 0.3820 -0.3586 1.3501

CN[C@@H]1CC[C@@H](OCc2nnns2)[C@@H]1B(O)OP(C)C, C10H20BN4O3PS:

Harmonic vibrations (cm^-1): 16, 23, 30, 35, 55, 66, 87, 100, 121, 132, 147, 172, 188, 196, 218, 222, 233, 238, 256, 278, 291, 308, 320, 350, 398, 431, 468, 492, 535, 577, 578, 602, 654, 669, 694, 694, 718, 745, 768, 779, 815, 827, 830, 856, 864, 879, 904, 928, 928, 966, 971, 987, 1005, 1028, 1029, 1047, 1050, 1074, 1096, 1131, 1137, 1152, 1170, 1180, 1196, 1226, 1229, 1255, 1275, 1286, 1295, 1308, 1318, 1323, 1335, 1342, 1359, 1381, 1389, 1409, 1416, 1421, 1454, 1461, 1462, 1466, 1468, 1480, 1486, 1488, 1492, 1505, 1511, 1525, 3002, 3007, 3014, 3026, 3029, 3039, 3043, 3052, 3060, 3072, 3099, 3103, 3113, 3120, 3121, 3130, 3138, 3144, 3346, 3486
Zero-point energy: 846 kJ/mol
Entropy at 298.15 K (vibrations below 60 cm^-1 counted as 60): 645.5 J/(mol K)
Rotational constants (GHz): 0.489, 0.142, 0.118

40
CN[C@@H]1CC[C@@H](OCc2nnns2)[C@@H]1B(O)OP(C)C
C -1.5140 -3.1368 -1.8526
N -0.5409 -2.0496 -1.7666
C -0.3503 -1.5848 -0.3855
C -1.6327 -0.9753 0.2125
C -1.1527 0.1993 1.0903
C 0.3752 0.0975 1.1103
O 0.8761 -0.8664 2.0486
C 0.5866 -0.5887 3.3832
C -0.6575 -1.2923 3.8674
N -1.1491 -2.3654 3.3031
N -2.2553 -2.8052 3.9579
N -2.6149 -2.1289 4.9766
S -1.5744 -0.8269 5.2208
C 0.6831 -0.4492 -0.2743
B 0.5202 0.6969 -1.3745
O -0.1634 0.5101 -2.5252
O 1.1065 1.9063 -1.1151
P 0.8681 3.2750 -2.0345
C 2.1212 4.2999 -1.1917
C 1.8316 2.8549 -3.5291
H -2.5037 -2.7586 -1.6077
H -1.5398 -3.5200 -2.8701
H -1.2845 -3.9593 -1.1671
H 0.3513 -2.4048 -2.0933
H -0.0351 -2.4166 0.2536
H -2.1879 -1.7116 0.7894
H -2.2777 -0.6146 -0.5901
H -1.4097 1.1544 0.6279
H -1.5995 0.2053 2.0829
H 0.8558 1.0581 1.3115
H 1.4233 -0.9491 3.9844
H 0.4878 0.4870 3.5624
H 1.7096 -0.8276 -0.3005
H -0.5120 -0.4106 -2.5308
H 3.0805 3.7850 -1.1365
H 1.7822 4.5400 -0.1854
H 2.2409 5.2335 -1.7424
H 1.9576 3.7592 -4.1262
H 1.2844 2.1219 -4.1174
H 2.8133 2.4583 -3.2660

CN[C@@H]1CC[C@@H](OCc2nnns2)[C@H]1B(O)OP(C)C, C10H20BN4O3PS:

Harmonic vibrations (cm^-1): 13, 19, 27, 30, 51, 55, 66, 75, 93, 97, 122, 134, 176, 184, 188, 221, 231, 239, 243, 257, 272, 297, 310, 333, 396, 420, 450, 508, 529, 543, 584, 602, 643, 656, 675, 688, 698, 726, 738, 748, 762, 815, 830, 847, 862, 872, 897, 913, 933, 949, 967, 970, 1005, 1024, 1028, 1038, 1048, 1065, 1081, 1123, 1146, 1158, 1166, 1188, 1227, 1235, 1237, 1243, 1251, 1262, 1287, 1292, 1314, 1324, 1328, 1334, 1346, 1365, 1368, 1395, 1404, 1409, 1454, 1460, 1463, 1466, 1480, 1481, 1497, 1506, 1507, 1510, 1511, 1529, 2933, 2968, 3000, 3014, 3027, 3033, 3038, 3042, 3047, 3060, 3080, 3099, 3114, 3120, 3125, 3125, 3127, 3136, 3518, 3764
Zero-point energy: 843 kJ/mol
Entropy at 298.15 K (vibrations below 60 cm^-1 counted as 60): 664.1 J/(mol K)
Rotational constants (GHz): 0.310, 0.218, 0.156

40
CN[C@@H]1CC[C@@H](OCc2nnns2)[C@H]1B(O)OP(C)C
C -2.1067 3.8148 1.7319
N -2.2252 2.4290 1.3005
C -1.1966 2.0534 0.3465
C -1.3379 2.7669 -0.9996
C -0.6270 1.8514 -2.0152
C -0.4549 0.4932 -1.3079
O 0.9023 0.3043 -0.8752
C 1.7380 -0.1804 -1.8910
C 3.0982 -0.3441 -1.3049
N 4.0908 -0.9351 -1.9149
N 5.2092 -0.9359 -1.1416
N 5.0914 -0.3811 0.0032
S 3.5392 0.2127 0.2347
C -1.2968 0.5779 -0.0426
B -0.8518 -0.4885 1.0255
O -0.6399 -0.0943 2.3120
O -0.7102 -1.7935 0.6107
P -0.1015 -2.9931 1.5796
C -1.2081 -4.3403 1.0596
C 1.3737 -3.4253 0.6016
H -2.3579 4.4807 0.9077
H -2.8133 4.0030 2.5374
H -1.0994 4.0753 2.0835
H -2.1209 1.8313 2.1115
H -0.1881 2.2464 0.7473
H -0.9310 3.7765 -0.9966
H -2.4038 2.8348 -1.2258
H 0.3536 2.2406 -2.2903
H -1.2042 1.7492 -2.9329
H -0.7289 -0.3587 -1.9348
H 1.3895 -1.1487 -2.2656
H 1.7936 0.5107 -2.7395
H -2.3418 0.3939 -0.3216
H -0.3790 -0.8258 2.8836
H -0.8301 -5.2844 1.4522
H -1.2601 -4.3940 -0.0278
H -2.2055 -4.1754 1.4623
H 1.1164 -3.5649 -0.4489
H 2.1189 -2.6359 0.6920
H 1.8060 -4.3466 0.9935

CN[C@@H]1CC[C@H](OCc2nnns2)[C@@H]1B(O)OP(C)C, C10H20BN4O3PS:

Harmonic vibrations (cm^-1): 15, 22, 23, 34, 45, 61, 72, 86, 89, 111, 128, 139, 161, 186, 188, 207, 225, 232, 248, 255, 290, 302, 306, 329, 398, 438, 468, 485, 537, 543, 581, 633, 656, 673, 676, 682, 702, 710, 719, 728, 754, 823, 828, 830, 861, 874, 881, 900, 931, 953, 970, 999, 1008, 1029, 1035, 1038, 1061, 1070, 1100, 1119, 1138, 1159, 1165, 1194, 1225, 1239, 1243, 1250, 1253, 1281, 1288, 1293, 1315, 1323, 1327, 1329, 1334, 1366, 1380, 1392, 1409, 1431, 1454, 1459, 1463, 1466, 1480, 1486, 1490, 1504, 1508, 1511, 1514, 1526, 2918, 2972, 2986, 3005, 3029, 3030, 3045, 3055, 3062, 3075, 3083, 3108, 3121, 3123, 3127, 3128, 3131, 3133, 3508, 3761
Zero-point energy: 844 kJ/mol
Entropy at 298.15 K (vibrations below 60 cm^-1 counted as 60): 660.8 J/(mol K)
Rotational constants (GHz): 0.434, 0.184, 0.152

40
CN[C@@H]1CC[C@H](OCc2nnns2)[C@@H]1B(O)OP(C)C
C -0.7540 3.5025 2.3589
N -0.9514 2.1318 1.9079
C 0.2837 1.3596 1.9007
C 1.2800 1.8501 0.8389
C 2.0523 0.5981 0.3816
C 1.4032 -0.5876 1.1004
O 1.3905 -1.7076 0.2204
C 0.9276 -2.8835 0.8364
C 0.9310 -3.9508 -0.2035
N 0.6218 -5.1991 0.0251
N 0.6992 -5.9390 -1.1130
N 1.0484 -5.3024 -2.1646
S 1.3228 -3.6818 -1.8312
C 0.0131 -0.1039 1.5261
B -1.0683 -0.1752 0.3708
O -2.2673 -0.7491 0.6676
O -0.7581 0.3069 -0.8781
P -1.8504 0.3675 -2.1219
C -1.6791 2.1303 -2.5437
C -0.8165 -0.3613 -3.4309
H -0.2322 3.5689 3.3225
H -1.7184 3.9971 2.4513
H -0.1673 4.0476 1.6212
H -1.6132 1.6750 2.5241
H 0.7776 1.3932 2.8859
H 0.7138 2.2712 0.0088
H 1.9376 2.6257 1.2280
H 3.1168 0.6530 0.6001
H 1.9384 0.4419 -0.6893
H 1.9843 -0.8652 1.9885
H -0.0912 -2.7684 1.2206
H 1.5738 -3.1823 1.6687
H -0.3616 -0.6556 2.3910
H -2.8781 -0.7288 -0.0785
H -2.2260 2.3351 -3.4645
H -2.1066 2.7341 -1.7449
H -0.6302 2.3967 -2.6764
H 0.1637 0.1149 -3.4626
H -1.3156 -0.2312 -4.3917
H -0.6940 -1.4282 -3.2505